## Conformers, calculated (isolated molecules, atoms numbered as in the SMILES, hydrogens last, machine-learned potential, ±0.1 kcal/mol)

### CSCC(=O)O/N=C\O

conformer,shape,ΔE (kcal/mol)
1,C1-S2-C3-C4 69°; S2-C3-C4-O5 -97°; C3-C4-O6-N7 5°; C4-O6-N7-C8 -173°; N7-C8-O9-H16 0°,0.00
2,C1-S2-C3-C4 69°; S2-C3-C4-O5 -95°; C3-C4-O6-N7 -171°; C4-O6-N7-C8 99°; N7-C8-O9-H16 1°,0.05
3,C1-S2-C3-C4 -67°; S2-C3-C4-O5 4°; C3-C4-O6-N7 1°; C4-O6-N7-C8 179°; N7-C8-O9-H16 0°,1.17

### CSCC(=O)O/N=C/c1ccc(N)cc1

conformer,shape,ΔE (kcal/mol)
1,C1-S2-C3-C4 69°; S2-C3-C4-O5 -87°; C3-C4-O6-N7 -176°; C4-O6-N7-C8 -178°; N7-C8-C9-C10 -180°,0.00
2,C1-S2-C3-C4 68°; S2-C3-C4-O5 -86°; C3-C4-O6-N7 -173°; C4-O6-N7-C8 -174°; N7-C8-C9-C10 2°,0.04
3,C1-S2-C3-C4 68°; S2-C3-C4-O5 -89°; C3-C4-O6-N7 -177°; C4-O6-N7-C8 170°; N7-C8-C9-C10 178°,0.05
4,C1-S2-C3-C4 68°; S2-C3-C4-O5 -98°; C3-C4-O6-N7 3°; C4-O6-N7-C8 -177°; N7-C8-C9-C10 175°,0.06
5,C1-S2-C3-C4 -67°; S2-C3-C4-O5 5°; C3-C4-O6-N7 1°; C4-O6-N7-C8 177°; N7-C8-C9-C10 -2°,1.26